# Conformers, calculated (isolated molecules, atoms numbered as in the SMILES, hydrogens last, ±0.004 eV)

## O=CC/C=C\c1cccc(C(=O)O)c1

conformer: shape | relative energy (eV)
1: O1-C2-C3-C4 -117°; C2-C3-C4-C5 103°; C4-C5-C6-C7 -38°; C9-C10-C11-O12 -179°; C10-C11-O13-H23 -180° | 0.000
2: O1-C2-C3-C4 -116°; C2-C3-C4-C5 102°; C4-C5-C6-C7 -38°; C9-C10-C11-O12 2°; C10-C11-O13-H23 -180° | 0.004
3: O1-C2-C3-C4 7°; C2-C3-C4-C5 -104°; C4-C5-C6-C7 -138°; C9-C10-C11-O12 -3°; C10-C11-O13-H23 179° | 0.016
4: O1-C2-C3-C4 12°; C2-C3-C4-C5 -104°; C4-C5-C6-C7 49°; C9-C10-C11-O12 0°; C10-C11-O13-H23 -180° | 0.020
5: O1-C2-C3-C4 -111°; C2-C3-C4-C5 -109°; C4-C5-C6-C7 -139°; C9-C10-C11-O12 180°; C10-C11-O13-H23 180° | 0.022

## C[C@]1(B(O)O)C[C@H]2CCO[C@H]2S1

1: C1-C2-B3-O4 146°; C2-B3-O4-H16 3°; C2-B3-O5-H17 -179°; hydrogen bond O4-H···O10 1.89 Å | 0.000
2: C1-C2-B3-O4 159°; C2-B3-O4-H16 -8°; C2-B3-O5-H17 4° | 0.200
3: C1-C2-B3-O4 -104°; C2-B3-O4-H16 -3°; C2-B3-O5-H17 6° | 0.295
4: C1-C2-B3-O4 -115°; C2-B3-O4-H16 178°; C2-B3-O5-H17 180° | 0.351

## C[C@]1(B(O)O)C[C@@H]2CCO[C@@H]2S1

1: C1-C2-B3-O4 -72°; C2-B3-O4-H16 178°; C2-B3-O5-H17 3° | 0.000
2: C1-C2-B3-O4 -29°; C2-B3-O4-H16 5°; C2-B3-O5-H17 -9° | 0.187
3: C1-C2-B3-O4 -157°; C2-B3-O4-H16 -176°; C2-B3-O5-H17 174° | 0.201